**Electron affinities of radicals, computed (isolated molecules, 298.15 K, ±0.02 eV)**

| radical | anion | electron affinity (eV) |
| --- | --- | --- |
| C=CCOC(=O)[N]CC(N)=O | C=CCOC(=O)[N-]CC(N)=O | 3.241 |
| C=CCOC(=O)N[CH]C(N)=O | C=CCOC(=O)N[CH-]C(N)=O | 1.494 |
| C=CCOC(=O)NCC([NH])=O | C=CCOC(=O)NCC([NH-])=O | 3.416 |
| COC(=O)[CH]OC(=O)c1cccc([N+](=O)[O-])c1 | COC(=O)[CH-]OC(=O)c1cccc([N+](=O)[O-])c1 | 2.175 |
| [NH]c1ccc(CO)[nH]1 | [NH-]c1ccc(CO)[nH]1 | 1.215 |
| Nc1ccc(C[O])[nH]1 | Nc1ccc(C[O-])[nH]1 | 2.237 |
| NC1=CC=C(CO)[N]1 | Nc1ccc(CO)[n-]1 | 1.717 |
| O=S(=O)([CH]CO)NCCl | O=S(=O)([CH-]CO)NCCl | 2.516 |
| [CH2]S(=O)(=O)c1ccc(C2CC2)nn1 | [CH2-]S(=O)(=O)c1ccc(C2CC2)nn1 | 2.457 |
| COC(C)(C)[CH]S(C)(=O)=O | COC(C)(C)[CH-]S(C)(=O)=O | 2.304 |
| [CH2]S(=O)(=O)CC(C)(C)OC | [CH2-]S(=O)(=O)CC(C)(C)OC | 2.328 |
| [CH2]S(=O)(=O)c1ccc(O)cn1 | [CH2-]S(=O)(=O)c1ccc(O)cn1 | 2.346 |
| CS(=O)(=O)c1ccc([O])cn1 | CS(=O)(=O)c1ccc([O-])cn1 | 3.386 |
| [C]#CCC(C)CCO | [C-]#CCC(C)CCO | 3.254 |
| C#CCC(C)CC[O] | C#CCC(C)CC[O-] | 2.031 |